## Conformers, calculated (gas phase, atoms numbered as in the SMILES, hydrogens last, ±0.1 kcal/mol)

### CCc1cc(Br)nc(S)n1

conformer: shape | energy above the lowest (kcal/mol)
- 1: C1-C2-C3-C4 109°; N7-C8-S9-H17 0° | 0.00
- 2: C1-C2-C3-C4 -108°; N7-C8-S9-H17 -180° | 0.13

### C/N=C(/N)C[C@H]1CO1

- 1: N2-C3-N4-H12 -13°; N2-C3-C5-C6 100°; C3-C5-C6-C7 -19° | 0.00
- 2: N2-C3-N4-H12 15°; N2-C3-C5-C6 -108°; C3-C5-C6-C7 -141°; hydrogen bond N4-H···O8 2.27 Å | 0.28
- 3: N2-C3-N4-H12 -14°; N2-C3-C5-C6 -165°; C3-C5-C6-C7 -142°; hydrogen bond N4-H···O8 2.20 Å | 0.34
- 4: N2-C3-N4-H12 -147°; N2-C3-C5-C6 -96°; C3-C5-C6-C7 106° | 1.96
- 5: N2-C3-N4-H12 13°; N2-C3-C5-C6 90°; C3-C5-C6-C7 93° | 1.98

### C/N=C(\N)C[C@H]1CO1

- 1: N2-C3-N4-H12 161°; N2-C3-C5-C6 -117°; C3-C5-C6-C7 -142°; hydrogen bond N4-H···O8 2.19 Å | 0.00
- 2: N2-C3-N4-H12 -17°; N2-C3-C5-C6 117°; C3-C5-C6-C7 -20°; hydrogen bond N4-H···O8 2.14 Å | 0.34
- 3: N2-C3-N4-H12 -159°; N2-C3-C5-C6 -100°; C3-C5-C6-C7 93° | 3.07
- 4: N2-C3-N4-H12 19°; N2-C3-C5-C6 91°; C3-C5-C6-C7 94° | 3.20

### C[S@](=O)[C@@H]1CCC=C1C=O

- 1: C1-S2-C4-C5 169°; C7-C8-C9-O10 173° | 0.00
- 2: C1-S2-C4-C5 61°; C7-C8-C9-O10 180° | 2.32
- 3: C1-S2-C4-C5 -92°; C7-C8-C9-O10 165° | 3.67
- 4: C1-S2-C4-C5 -70°; C7-C8-C9-O10 -9° | 4.18
- 5: C1-S2-C4-C5 56°; C7-C8-C9-O10 -5° | 4.32

### CN[C@]1(/C=N/O)CCCS[C@@H]1Cc1conn1

- 1: C1-N2-C3-C4 -56°; N2-C3-C4-N5 -77°; C4-N5-O6-H23 179°; S10-C11-C12-C13 74°; C11-C12-C13-C14 -102°; N2 on C3 equatorial; C4 on C3 axial; C12 on C11 axial | 0.00
- 2: C1-N2-C3-C4 66°; N2-C3-C4-N5 -97°; C4-N5-O6-H23 177°; S10-C11-C12-C13 71°; C11-C12-C13-C14 -102°; N2 on C3 equatorial; C4 on C3 axial; C12 on C11 axial | 0.48
- 3: C1-N2-C3-C4 71°; N2-C3-C4-N5 10°; C4-N5-O6-H23 179°; S10-C11-C12-C13 69°; C11-C12-C13-C14 -109°; N2 on C3 axial; C4 on C3 equatorial; C12 on C11 equatorial | 1.86
- 4: C1-N2-C3-C4 65°; N2-C3-C4-N5 28°; C4-N5-O6-H23 180°; S10-C11-C12-C13 71°; C11-C12-C13-C14 -106°; N2 on C3 equatorial; C4 on C3 axial; C12 on C11 axial | 1.98
- 5: C1-N2-C3-C4 -51°; N2-C3-C4-N5 -48°; C4-N5-O6-H23 180°; S10-C11-C12-C13 -76°; C11-C12-C13-C14 -97°; N2 on C3 equatorial; C4 on C3 axial; C12 on C11 axial | 3.04

### CN[C@]1(/C=N\O)CCCS[C@H]1Cc1conn1

- 1: C1-N2-C3-C4 -177°; N2-C3-C4-N5 -57°; C4-N5-O6-H23 179°; S10-C11-C12-C13 -75°; C11-C12-C13-C14 110°; N2 on C3 equatorial; C4 on C3 axial; C12 on C11 equatorial; hydrogen bond N2-H···O6 2.11 Å | 0.00
- 2: C1-N2-C3-C4 49°; N2-C3-C4-N5 53°; C4-N5-O6-H23 -179°; S10-C11-C12-C13 -65°; C11-C12-C13-C14 -36°; N2 on C3 axial; C4 on C3 equatorial; C12 on C11 axial | 2.92
- 3: C1-N2-C3-C4 173°; N2-C3-C4-N5 -57°; C4-N5-O6-H23 178°; S10-C11-C12-C13 58°; C11-C12-C13-C14 -76°; N2 on C3 equatorial; C4 on C3 axial; C12 on C11 equatorial; hydrogen bond N2-H···O6 2.07 Å | 3.16
- 4: C1-N2-C3-C4 45°; N2-C3-C4-N5 50°; C4-N5-O6-H23 174°; S10-C11-C12-C13 -158°; C11-C12-C13-C14 -125°; N2 on C3 axial; C4 on C3 equatorial; C12 on C11 axial | 3.53